# Conformers, computed (gas phase, atoms numbered as in the SMILES, hydrogens last, ±0.1 kcal/mol)

## COC(=O)[C@H]1Cc2cc(CS)ccc2S[C@@H]1N(C)CN

| conformer | shape | energy above the lowest (kcal/mol) |
| --- | --- | --- |
| 1 | C1-O2-C3-O4 -2°; O2-C3-C5-C6 127°; C8-C9-C10-S11 72°; C9-C10-S11-H30 54°; S15-C16-N17-C18 -64° | 0.00 |
| 2 | C1-O2-C3-O4 -2°; O2-C3-C5-C6 118°; C8-C9-C10-S11 -89°; C9-C10-S11-H30 180°; S15-C16-N17-C18 -63° | 0.23 |
| 3 | C1-O2-C3-O4 3°; O2-C3-C5-C6 -51°; C8-C9-C10-S11 -70°; C9-C10-S11-H30 -54°; S15-C16-N17-C18 72° | 0.29 |
| 4 | C1-O2-C3-O4 4°; O2-C3-C5-C6 -58°; C8-C9-C10-S11 75°; C9-C10-S11-H30 55°; S15-C16-N17-C18 71° | 0.54 |
| 5 | C1-O2-C3-O4 -3°; O2-C3-C5-C6 130°; C8-C9-C10-S11 -89°; C9-C10-S11-H30 -179°; S15-C16-N17-C18 73° | 0.69 |

## COC(=O)[C@H]1Cc2cc[nH]c2C[C@]1(C)B(O)O

| conformer | shape | energy above the lowest (kcal/mol) |
| --- | --- | --- |
| 1 | C1-O2-C3-O4 -1°; O2-C3-C5-C6 43°; C12-C13-B15-O16 -67°; C13-B15-O16-H32 179°; C13-B15-O17-H33 13° | 0.00 |
| 2 | C1-O2-C3-O4 -1°; O2-C3-C5-C6 34°; C12-C13-B15-O16 -67°; C13-B15-O16-H32 -180°; C13-B15-O17-H33 -178° | 2.84 |
| 3 | C1-O2-C3-O4 0°; O2-C3-C5-C6 49°; C12-C13-B15-O16 -67°; C13-B15-O16-H32 -3°; C13-B15-O17-H33 12° | 4.14 |
| 4 | C1-O2-C3-O4 -2°; O2-C3-C5-C6 -172°; C12-C13-B15-O16 -61°; C13-B15-O16-H32 180°; C13-B15-O17-H33 -175° | 4.69 |

## COC(=O)[C@H]1Cc2cc[nH]c2C[C@@]1(C)B(O)O

| conformer | shape | energy above the lowest (kcal/mol) |
| --- | --- | --- |
| 1 | C1-O2-C3-O4 0°; O2-C3-C5-C6 116°; C12-C13-B15-O16 154°; C13-B15-O16-H32 0°; C13-B15-O17-H33 -177°; hydrogen bond O16-H···O4 1.78 Å | 0.00 |
| 2 | C1-O2-C3-O4 0°; O2-C3-C5-C6 39°; C12-C13-B15-O16 168°; C13-B15-O16-H32 178°; C13-B15-O17-H33 12° | 3.94 |
| 3 | C1-O2-C3-O4 0°; O2-C3-C5-C6 36°; C12-C13-B15-O16 167°; C13-B15-O16-H32 178°; C13-B15-O17-H33 -178° | 6.11 |
| 4 | C1-O2-C3-O4 -1°; O2-C3-C5-C6 -155°; C12-C13-B15-O16 171°; C13-B15-O16-H32 177°; C13-B15-O17-H33 -174° | 7.95 |
| 5 | C1-O2-C3-O4 1°; O2-C3-C5-C6 83°; C12-C13-B15-O16 -101°; C13-B15-O16-H32 179°; C13-B15-O17-H33 -179° | 8.62 |

## COC(=O)[C@H]1Cc2ccnnc2[C@H]1C(C)C

| conformer | shape | energy above the lowest (kcal/mol) |
| --- | --- | --- |
| 1 | C1-O2-C3-O4 -2°; O2-C3-C5-C6 166°; C12-C13-C14-C15 -75° | 0.00 |
| 2 | C1-O2-C3-O4 -2°; O2-C3-C5-C6 158°; C12-C13-C14-C15 -172° | 1.16 |
| 3 | C1-O2-C3-O4 0°; O2-C3-C5-C6 8°; C12-C13-C14-C15 -67° | 1.73 |
| 4 | C1-O2-C3-O4 0°; O2-C3-C5-C6 102°; C12-C13-C14-C15 167° | 1.98 |
| 5 | C1-O2-C3-O4 -3°; O2-C3-C5-C6 158°; C12-C13-C14-C15 42° | 1.99 |

## COC(=O)[C@H]1Cc2ccnnc2[C@@H]1C(C)C

| conformer | shape | energy above the lowest (kcal/mol) |
| --- | --- | --- |
| 1 | C1-O2-C3-O4 -1°; O2-C3-C5-C6 113°; C12-C13-C14-C15 -58° | 0.00 |
| 2 | C1-O2-C3-O4 -1°; O2-C3-C5-C6 172°; C12-C13-C14-C15 -62° | 0.14 |
| 3 | C1-O2-C3-O4 -1°; O2-C3-C5-C6 147°; C12-C13-C14-C15 78° | 0.72 |
| 4 | C1-O2-C3-O4 0°; O2-C3-C5-C6 -72°; C12-C13-C14-C15 -58° | 0.90 |
| 5 | C1-O2-C3-O4 1°; O2-C3-C5-C6 -45°; C12-C13-C14-C15 -62° | 1.27 |

## COC(=O)[C@H]1Cc2cnnnc2[C@H]2CCC[C@@H](S)[C@@H]12

| conformer | shape | energy above the lowest (kcal/mol) |
| --- | --- | --- |
| 1 | C1-O2-C3-O4 -1°; O2-C3-C5-C6 173°; C16-C17-S18-H35 52°; C12 on C13 axial; S18 on C17 axial; C5 on C19 equatorial | 0.00 |
| 2 | C1-O2-C3-O4 0°; O2-C3-C5-C6 27°; C16-C17-S18-H35 59°; C12 on C13 axial; S18 on C17 axial; C5 on C19 equatorial | 0.12 |
| 3 | C1-O2-C3-O4 2°; O2-C3-C5-C6 -20°; C16-C17-S18-H35 -159°; C12 on C13 equatorial; S18 on C17 equatorial; C5 on C19 axial | 0.45 |
| 4 | C1-O2-C3-O4 0°; O2-C3-C5-C6 159°; C16-C17-S18-H35 -145° | 3.90 |
| 5 | C1-O2-C3-O4 0°; O2-C3-C5-C6 28°; C16-C17-S18-H35 61° | 4.61 |